# Calculated reaction thermochemistry (gas phase, 298.15 K, from a machine-learned potential, ±0.03 eV)

reaction	heat of reaction (eV)	ΔG (eV)	log10 K
C#CC(Cl)C(=O)NCC=O + hydrogen chloride, Cl → C#CCC(=O)NCC=O + chlorine, ClCl	0.961	0.931	-15.7
C#CCC(=O)NCC(O)O → C#CCC(=O)NCC=O + water, O	0.407	-0.123	2.1
C#CCC(=O)NCC + formaldehyde, C=O → C#CCC(=O)NCC=O + methane, C	-0.448	-0.392	6.6
C#CCC(=O)NCC=NO + water, O → C#CCC(=O)NCC=O + hydroxylamine, NO	0.527	0.465	-7.9
CC(C)(C)c1cc(C(=O)O)on1 + water, O → CC(C)(C)c1cc(C=O)on1 + hydrogen peroxide, OO	3.722	3.663	-61.9
CC(C)(C)c1noc(C=O)c1[N+](=O)[O-] + water, O → CC(C)(C)c1cc(C=O)on1 + nitric acid, O[N+](=O)[O-]	0.799	0.721	-12.2
CC(C)(C)c1cc(CO)on1 → CC(C)(C)c1cc(C=O)on1 + hydrogen, [H][H]	0.758	0.398	-6.7
CC(C)(C)c1cc(C(O)C#N)on1 → CC(C)(C)c1cc(C=O)on1 + hydrogen cyanide, C#N	0.434	-0.034	0.6
SC1(Cl)CCCCC1c1ccccc1 + hydrogen chloride, Cl → SC1CCCCC1c1ccccc1 + chlorine, ClCl	1.246	1.189	-20.1
SC1CCCCC1c1ccc(Cl)cc1 + hydrogen chloride, Cl → SC1CCCCC1c1ccccc1 + chlorine, ClCl	1.276	1.252	-21.2
SC1CCCCC1c1ccccc1Cl + hydrogen chloride, Cl → SC1CCCCC1c1ccccc1 + chlorine, ClCl	1.236	1.193	-20.2
SC1C(Cl)CCCC1c1ccccc1 + hydrogen chloride, Cl → SC1CCCCC1c1ccccc1 + chlorine, ClCl	1.300	1.266	-21.4